Reaction thermochemistry, calculated (isolated molecules, 298.15 K, ±1.8 to 4 kJ/mol)

| reaction | heat of reaction (kJ/mol) |
| --- | --- |
| FC(F)(F)C1C=CNC=C1 + water, O → OC1CNC=CC1C(F)(F)F | -20 |
| FC(F)(F)C1C=CNC=C1 + hydrogen chloride, Cl → FC(F)(F)C1C=CNCC1Cl | -28 |
| FC(F)(F)C1C=CNC=C1 + hydrogen, [H][H] → FC(F)(F)C1C=CNCC1 | -94 |
| FC(F)(F)C1C=CNC=C1 + methane, C → CC1C=CNC=C1 + fluoroform, FC(F)F | 42 |
| FC(F)(F)C1C=CNC=C1 + hydrogen chloride, Cl → FC(F)(F)C1C=CNC(Cl)C1 | -54 |
| FC(F)(F)C1C=CNC=C1 + bromine, BrBr → FC(F)(F)C1C=CNC(Br)C1Br | -90 |
| FC(F)(F)C1C=CNC=C1 + hydrogen bromide, Br → FC(F)(F)C1C=CNCC1Br | -36 |
| FC(F)(F)C1C=CNC=C1 + hydrogen bromide, Br → FC(F)(F)C1C=CNC(Br)C1 | -63 |
| C#CCCCS + methane, C → propyne, C#CC + CCCS | 11 |
| C#CCCCS + chlorine, ClCl → C#CCC(Cl)CS + hydrogen chloride, Cl | -128 |
| C#CCCCS + hydrogen, [H][H] → C=CCCCS | -166 |
| C#CCCCS + methane, C → acetylene, C#C + CCCCS | 33 |
| C#CCCCS + chlorine, ClCl → C#CCCC(S)Cl + hydrogen chloride, Cl | -119 |
| CC(=O)NCC(=O)NCC(C)C + methane, C → ethane, CC + CCCNC(=O)CNC(C)=O | 20 |
| CC(=O)NCC(=O)NCC(C)C + methane, C → propane, CCC + CCNC(=O)CNC(C)=O | 22 |
| CC(=O)NCC(=O)NCC(C)C + water, O → CC(=O)NCC(=O)O + CC(C)CN | 40 |
| CC(=O)NCC(=O)NCC(C)C + water, O → acetic acid, CC(=O)O + CC(C)CNC(=O)CN | 26 |
| CC(=O)NCC(=O)NCC(C)C + chlorine, ClCl → CC(=O)NCC(=O)NCC(C)CCl + hydrogen chloride, Cl | -123 |
| CC(=O)NCC(=O)NCC(C)C + chlorine, ClCl → CC(=O)NCC(=O)NCC(C)(C)Cl + hydrogen chloride, Cl | -140 |
| CC(C)(C)COC(=O)NCC#N + water, O → CC(C)(C)CO + N#CCNC(=O)O | 20 |
| CC(C)(C)COC(=O)NCC#N + water, O → CC(C)(C)COC(=O)O + N#CCN | 23 |
| CC(C)(C)COC(=O)NCC#N + methane, C → acetonitrile, CC#N + CNC(=O)OCC(C)(C)C | -4 |
| CC(C)(C)COC(=O)NCC#N + chlorine, ClCl → CC(C)(C)COC(=O)NC(Cl)C#N + hydrogen chloride, Cl | -104 |
| CC(C)(C)COC(=O)NCC#N + chlorine, ClCl → CC(C)(CCl)COC(=O)NCC#N + hydrogen chloride, Cl | -119 |
| CC(C)(C)COC(=O)NCC#N + water, O → CC(C)(C)COC(=O)NCC(N)=O | -94 |
| CC(C)(C)COC(=O)NCC#N + methane, C → ethane, CC + CC(C)COC(=O)NCC#N | 22 |
| FCc1ccnc(C(F)F)n1 + methane, C → Cc1nccc(CF)n1 + FCF | 6 |
| FCc1ccnc(C(F)F)n1 + chlorine, ClCl → FCc1nc(C(F)F)ncc1Cl + hydrogen chloride, Cl | -101 |
| FCc1ccnc(C(F)F)n1 + chlorine, ClCl → FCc1cc(Cl)nc(C(F)F)n1 + hydrogen chloride, Cl | -125 |
| FCc1ccnc(C(F)F)n1 + nitric acid, O[N+](=O)[O-] → O=[N+]([O-])c1cc(CF)nc(C(F)F)n1 + water, O | -104 |
| FCc1ccnc(C(F)F)n1 + chlorine, ClCl → FCc1ccnc(C(F)(F)Cl)n1 + hydrogen chloride, Cl | -117 |
| FCc1ccnc(C(F)F)n1 + nitric acid, O[N+](=O)[O-] → O=[N+]([O-])c1cnc(C(F)F)nc1CF + water, O | -84 |
| FCc1ccnc(C(F)F)n1 + chlorine, ClCl → FC(F)c1nccc(C(F)Cl)n1 + hydrogen chloride, Cl | -116 |
| O=C1CC(=O)N(Cl)C(=O)N1 + chlorine, ClCl → O=C1NC(=O)N(Cl)C(=O)C1Cl + hydrogen chloride, Cl | -84 |
| CSc1cccc(NCNC(C)=O)c1 + water, O → acetic acid, CC(=O)O + CSc1cccc(NCN)c1 | 26 |
| CSc1cccc(NCNC(C)=O)c1 + chlorine, ClCl → CSc1cccc(NC(Cl)NC(C)=O)c1 + hydrogen chloride, Cl | -119 |
| CSc1cccc(NCNC(C)=O)c1 + chlorine, ClCl → CSc1cc(Cl)cc(NCNC(C)=O)c1 + hydrogen chloride, Cl | -122 |
| CSc1cccc(NCNC(C)=O)c1 + methane, C → ethane, CC + CSc1cccc(NCNC=O)c1 | 41 |
| CSc1cccc(NCNC(C)=O)c1 + chlorine, ClCl → CC(=O)NCNc1cccc(SCCl)c1 + hydrogen chloride, Cl | -120 |
| CSc1cccc(NCNC(C)=O)c1 + nitric acid, O[N+](=O)[O-] → CSc1cc(NCNC(C)=O)cc([N+](=O)[O-])c1 + water, O | -130 |
| CSc1cccc(NCNC(C)=O)c1 + nitric acid, O[N+](=O)[O-] → CSc1cc(NCNC(C)=O)ccc1[N+](=O)[O-] + water, O | -105 |
| CSc1cccc(NCNC(C)=O)c1 + chlorine, ClCl → CSc1cc(NCNC(C)=O)ccc1Cl + hydrogen chloride, Cl | -109 |
| COc1ccc2cccc(C(F)(F)F)c2c1 + chlorine, ClCl → COc1cc2c(C(F)(F)F)cccc2cc1Cl + hydrogen chloride, Cl | -114 |
| COc1ccc2cccc(C(F)(F)F)c2c1 + chlorine, ClCl → FC(F)(F)c1cccc2ccc(OCCl)cc12 + hydrogen chloride, Cl | -123 |
| COc1ccc2cccc(C(F)(F)F)c2c1 + methane, C → COc1ccc2cccc(C)c2c1 + fluoroform, FC(F)F | 20 |
| COc1ccc2cccc(C(F)(F)F)c2c1 + chlorine, ClCl → COc1ccc2c(Cl)ccc(C(F)(F)F)c2c1 + hydrogen chloride, Cl | -121 |
| COc1ccc2cccc(C(F)(F)F)c2c1 + nitric acid, O[N+](=O)[O-] → COc1ccc2cc([N+](=O)[O-])cc(C(F)(F)F)c2c1 + water, O | -125 |
| COc1ccc2cccc(C(F)(F)F)c2c1 + nitric acid, O[N+](=O)[O-] → COc1ccc2cccc(C(F)(F)F)c2c1[N+](=O)[O-] + water, O | -52 |
| O=CCNS(=O)(=O)CC(=O)O + hydrogen peroxide, OO → O=C(O)CNS(=O)(=O)CC(=O)O + water, O | -367 |
| O=CCNS(=O)(=O)CC(=O)O + methylamine, CN → CNC(=O)CS(=O)(=O)NCC=O + water, O | -39 |
| O=CCNS(=O)(=O)CC(=O)O + chlorine, ClCl → O=CC(Cl)NS(=O)(=O)CC(=O)O + hydrogen chloride, Cl | -119 |
| O=CCNS(=O)(=O)CC(=O)O + methanol, CO → COC(O)CNS(=O)(=O)CC(=O)O | -66 |
| O=CCNS(=O)(=O)CC(=O)O + methylamine, CN → CN=CCNS(=O)(=O)CC(=O)O + water, O | -27 |
| O=CCNS(=O)(=O)CC(=O)O + hydroxylamine, NO → O=C(O)CS(=O)(=O)NCC=NO + water, O | -46 |
| O=CCNS(=O)(=O)CC(=O)O + methane, C → acetic acid, CC(=O)O + CS(=O)(=O)NCC=O | -1 |
| O=CCNS(=O)(=O)CC(=O)O + methane, C → acetaldehyde, CC=O + CNS(=O)(=O)CC(=O)O | 14 |
| C[Si](C)(C)C=C=CCC1CCC1 + hydrogen, [H][H] → C[Si](C)(C)C=CCCC1CCC1 | -149 |
| C[Si](C)(C)C=C=CCC1CCC1 + methane, C → methylcyclobutane, CC1CCC1 + CC=C=C[Si](C)(C)C | 15 |
| C[Si](C)(C)C=C=CCC1CCC1 + methane, C → C=C=C[Si](C)(C)C + ethylcyclobutane, CCC1CCC1 | 19 |
| C[Si](C)(C)C=C=CCC1CCC1 + bromine, BrBr → C[Si](C)(C)C(Br)C(Br)=CCC1CCC1 | -154 |
| C[Si](C)(C)C=C=CCC1CCC1 + hydrogen chloride, Cl → C[Si](C)(C)CC(Cl)=CCC1CCC1 | -104 |
| C[Si](C)(C)C=C=CCC1CCC1 + water, O → C[Si](C)(C)C=CC(O)CC1CCC1 | -73 |
| C[Si](C)(C)C=C=CCC1CCC1 + hydrogen, [H][H] → CCCCCC=C=C[Si](C)(C)C | -140 |
| C[Si](C)(C)C=C=CCC1CCC1 + 1,3-butadiene, C=CC=C → C[Si](C)(C)C=C1CC=CCC1CC1CCC1 | -195 |
| C[Si](C)(C)C=CC=C=O + hydrogen bromide, Br → C[Si](C)(C)C(Br)CC=C=O | -50 |
| C[Si](C)(C)C=CC=C=O + 1,3-butadiene, C=CC=C → C[Si](C)(C)C1CC=CCC1C=C=O | -135 |
| C[Si](C)(C)C=CC=C=O + hydrogen chloride, Cl → C[Si](C)(C)CC(Cl)C=C=O | -43 |
| C[Si](C)(C)C=CC=C=O + water, O → C[Si](C)(C)CC(O)C=C=O | -27 |
| C[Si](C)(C)C=CC=C=O + methane, C → ketene, C=C=O + CC=C[Si](C)(C)C | 22 |
| C[Si](C)(C)C=CC=C=O + bromine, BrBr → C[Si](C)(C)C(Br)C(Br)C=C=O | -99 |
| C[Si](C)(C)C=CC=C=O + water, O → C[Si](C)(C)C(O)CC=C=O | 0 |
| C[Si](C)(C)C=CC=C=O + chlorine, ClCl → C[Si](C)(C=CC=C=O)CCl + hydrogen chloride, Cl | -108 |